## Calculated tautomers (isolated molecules, 298.15 K, ±0.9 kcal/mol)

| tautomer A | tautomer B | ΔH (A to B) (kcal/mol) | ΔG (A to B) (kcal/mol) |
| --- | --- | --- | --- |
| C=CCS(=O)(=O)C1CCSC2=NNC(=C)C(=S)C2C1=C(C)O | C=CCS(=O)(=O)C1CCSc2nnc(C)c(S)c2C1C(C)=O | -35.0 | -35.1 |
| C=CCS(=O)(=O)C1CCSC2=NNC(C)C(=S)C2=C1C(C)=O | C=CCS(=O)(=O)C1CCSc2nnc(C)c(S)c2C1C(C)=O | -32.6 | -32.7 |
| C=CCS(=O)(=O)C1CCSC2=NNC(=C)C(=S)C2C1C(C)=O | C=CCS(=O)(=O)C1CCSc2nnc(C)c(S)c2C1C(C)=O | -26.7 | -26.8 |
| C=CCS(=O)(=O)C1CCSC2=NNC(=C)C(S)=C2C1C(=C)O | C=CCS(=O)(=O)C1CCSc2nnc(C)c(S)c2C1C(C)=O | -30.7 | -31.8 |